# Enthalpies of homolysis (calculated, isolated molecules, 298.15 K, ±1.8 kJ/mol)

## BrC1C=CC=C1

| bond | radicals formed | enthalpy of homolysis (kJ/mol) |
| --- | --- | --- |
| C-H | BrC1[C]=CC=C1 + [H] | 493 |
| C-H | BrC1C=[C]C=C1 + [H] | 485 |
| C-H | Br[C]1C=CC=C1 + [H] | 332 |
| C-Br | [Br] + [CH]1C=CC=C1 | 213 |

## NC1CC(CO)CO1

| bond | radicals formed | enthalpy of homolysis (kJ/mol) |
| --- | --- | --- |
| O-H | NC1CC(C[O])CO1 + [H] | 444 |
| N-H | [NH]C1CC(CO)CO1 + [H] | 431 |
| C-H | NC1[CH]C(CO)CO1 + [H] | 417 |
| C-H | NC1C[C](CO)CO1 + [H] | 411 |
| C-O | [CH2]C1COC(N)C1 + [OH] | 397 |
| C-H | N[C]1CC(CO)CO1 + [H] | 391 |
| C-H | NC1CC(CO)[CH]O1 + [H] | 390 |
| C-H | NC1CC([CH]O)CO1 + [H] | 386 |
| C-N | [NH2] + OCC1C[CH]OC1 | 370 |
| C-C | NC1C[CH]CO1 + [CH2]O | 358 |